**Computed geometry and vibrations of C=COC/C=C/OC(F)(F)F, C6H7F3O2 (isolated molecules, Å, at the energy minimum)**

Vibrational wavenumbers, cm⁻¹: 14, 46, 67, 71, 165, 192, 238, 243, 285, 360, 440, 445, 546, 610, 625, 678, 712, 712, 797, 836, 910, 939, 943, 989, 1004, 1055, 1100, 1168, 1209, 1244, 1262, 1270, 1314, 1327, 1358, 1359, 1425, 1452, 1516, 1682, 1754, 3004, 3038, 3184, 3194, 3213, 3243, 3278
Zero-point energy: 3.503 eV
Entropy at 298.15 K (vibrations below 60 cm^-1 counted as 60): 442.4 J/(mol K)
Rotational constants (GHz): 3.240, 0.396, 0.377

18
C6H7F3O2
C 2.89 1.04 -1.86
C 1.99 0.06 -1.78
O 0.96 -0.04 -0.91
C 0.82 1.01 0.02
C -0.35 0.75 0.90
C -1.11 -0.32 0.79
O -2.19 -0.48 1.65
C -2.92 -1.60 1.46
F -2.20 -2.71 1.62
F -3.45 -1.65 0.23
F -3.90 -1.59 2.34
H 3.65 0.97 -2.62
H 2.90 1.90 -1.21
H 2.00 -0.79 -2.45
H 0.70 1.96 -0.52
H 1.74 1.10 0.62
H -0.58 1.49 1.66
H -0.96 -1.10 0.06